Bond lengths and angles (calculated, isolated molecules, atoms numbered as in the SMILES, hydrogens last)

C[C@@H](CN)O[C@]1(N)CC[C@@](NO)(NCC(N)=O)C1

bond,length (Å)
C1-C2,1.516
C2-C3,1.539
C3-N4,1.464
C2-O5,1.422
O5-C6,1.439
C6-N7,1.444
C6-C8,1.543
C8-C9,1.530
C9-C10,1.529
C10-N11,1.468
N11-O12,1.433
C10-N13,1.460
N13-C14,1.457
C14-C15,1.523
C15-N16,1.352
C15=O17,1.217
C10-C18,1.526
C18-C6,1.540

angle,value (degrees)
C1-C2-C3,111.7
C1-C2-O5,106.6
C3-C2-O5,110.2
C2-C3-N4,113.2
C2-O5-C6,119.2
O5-C6-N7,113.0
O5-C6-C8,104.6
O5-C6-C18,113.9
N7-C6-C8,110.3
N7-C6-C18,109.4
C8-C6-C18,105.3
C6-C8-C9,105.8
C8-C9-C10,103.7
C9-C10-N11,106.5

C[C@@H](CN)O[C@@H]1CCCCC[C@@]2(C)CCN[C@@H]12

bond,length (Å)
C1-C2,1.519
C2-C3,1.517
C3-N4,1.464
C2-O5,1.421
O5-C6,1.430
C6-C7,1.527
C7-C8,1.523
C8-C9,1.531
C9-C10,1.536
C10-C11,1.542
C11-C12,1.543
C12-C13,1.528
C12-C14,1.556
C14-C15,1.520
C15-N16,1.454
N16-C17,1.459
C17-C6,1.517
C17-C12,1.564

angle,value (degrees)
C1-C2-C3,111.7
C1-C2-O5,110.2
C3-C2-O5,107.0
C2-C3-N4,111.1
C2-O5-C6,115.1
O5-C6-C7,109.0
O5-C6-C17,108.7
C7-C6-C17,111.8
C6-C7-C8,114.1
C7-C8-C9,113.9
C8-C9-C10,115.6
C9-C10-C11,116.7
C10-C11-C12,121.6
C11-C12-C13,110.6

C[C@@H](CN)O[C@@H]1CCCCC[C@]2(C)CCN[C@@H]12

bond,length (Å)
C1-C2,1.514
C2-C3,1.519
C3-N4,1.459
C2-O5,1.426
O5-C6,1.434
C6-C7,1.525
C7-C8,1.533
C8-C9,1.528
C9-C10,1.524
C10-C11,1.529
C11-C12,1.537
C12-C13,1.528
C12-C14,1.542
C14-C15,1.529
C15-N16,1.470
N16-C17,1.469
C17-C6,1.521
C17-C12,1.543

angle,value (degrees)
C1-C2-C3,111.5
C1-C2-O5,107.7
C3-C2-O5,109.9
C2-C3-N4,111.1
C2-O5-C6,114.9
O5-C6-C7,107.9
O5-C6-C17,104.3
C7-C6-C17,116.0
C6-C7-C8,117.7
C7-C8-C9,116.6
C8-C9-C10,117.4
C9-C10-C11,117.9
C10-C11-C12,120.3
C11-C12-C13,112.2